Bonds broken and formed (calculated, gas phase, 298.15 K, bond dissociation enthalpies in kJ/mol, ±2 kJ/mol)

Nc1cccc([N+](=O)[O-])c1 + ammonia (N) -> Nc1cccc([N+](=O)[O-])c1N + hydrogen ([H][H]); broken C-H in Nc1cccc([N+](=O)[O-])c1 485.7, N-H in ammonia (N) 448.6; formed C-N in Nc1cccc([N+](=O)[O-])c1N 455.1, H-H in hydrogen ([H][H]) 435.4; ΔH 934.3 - 890.5 = 43.8 kJ/mol

O=C(O)c1cccc(-c2ccccc2)c1 + methane (C) -> CC(=O)c1cccc(-c2ccccc2)c1 + water (O); broken C-O in O=C(O)c1cccc(-c2ccccc2)c1 458.5, C-H in methane (C) 438.0; formed C-C in CC(=O)c1cccc(-c2ccccc2)c1 355.5, O-H in water (O) 496.4; ΔH 896.5 - 851.9 = 44.6 kJ/mol